(BaO)2 clusters by shape (machine-learned potential, ±1.7 kJ/mol), calculated

shape      neighbours per atom  length × width × height (Å)  energy above the lowest (kJ/mol)
chain      1.5                  6.2 × 1.2 × 0.0              294
flat ring  2.0                  2.6 × 2.2 × 0.0              0

Lowest (Å):
O (-0.88, 3.31, -1.10); O (-0.29, 1.45, 1.01); Ba (-0.47, 1.11, -1.20); Ba (-0.71, 3.66, 1.11)

* * *

(CdO)12 clusters by shape (±0.017 eV)

| shape | neighbours per atom | length × width × height (Å) | energy above the lowest of the shapes tried (eV) |
| --- | --- | --- | --- |
| stack of 4 rings of 6 atoms | 3.5 | 6.5 × 4.6 × 4.0 | 0.13 |
| hollow cage | 3.0 | 6.2 × 6.0 × 5.7 | 0.00 |
| block of 2 × 3 × 4 atoms | 3.8 | 6.7 × 4.7 × 2.6 | 0.70 |
| stack of 3 rings of 8 atoms | 3.3 | 5.3 × 5.3 × 4.5 | 0.19 |
| block of 2 × 2 × 6 atoms | 3.7 | 10.5 × 2.5 × 2.5 | 1.76 |
| stack of 2 rings of 12 atoms | 3.0 | 7.8 × 7.8 × 2.4 | 2.22 |

Lowest (Å):
O (0.48, 0.16, 3.42); Cd (-0.00, -1.80, 2.65); Cd (2.28, 0.17, 2.24); O (2.04, -1.96, 1.98); Cd (-0.85, 1.54, 2.67); O (-1.73, -2.44, 1.72); Cd (-2.91, -0.74, 1.11); O (-2.75, 1.22, 1.70); O (2.94, 1.57, 0.89); O (-0.49, 3.16, 1.30); Cd (1.33, 2.89, 0.36); Cd (2.08, -2.42, -0.03); Cd (2.91, 0.75, -1.10); O (2.75, -1.22, -1.69); Cd (-1.31, -2.88, -0.34); O (0.50, -3.15, -1.29); O (-2.94, -1.57, -0.88); Cd (-2.08, 2.43, 0.04); O (-2.03, 1.96, -1.96); Cd (-2.27, -0.16, -2.24); O (1.74, 2.45, -1.71); Cd (0.01, 1.81, -2.63); Cd (0.86, -1.53, -2.67); O (-0.47, -0.14, -3.41)

* * *

(KF)20 clusters by shape (from a machine-learned potential, ±0.017 eV)

| shape | neighbours per atom | length × width × height (Å) | energy above the lowest of the shapes tried (eV) |
| --- | --- | --- | --- |
| block of 2 × 4 × 5 atoms | 4.1 | 10.3 × 7.8 × 2.7 | 0.00 |
| hollow cage | 3.0 | 11.3 × 10.3 × 6.3 | 3.73 |
| stack of 4 rings of 10 atoms | 3.5 | 8.3 × 7.9 × 7.8 | 2.29 |
| stack of 5 rings of 8 atoms | 3.6 | 10.2 × 6.2 × 6.2 | 1.64 |

Lowest (Å):
K (0.07, 0.20, 0.25); F (0.06, 0.12, 2.74); K (0.01, 0.08, 5.30); F (0.06, 0.12, 7.85); K (0.06, 0.19, 10.34); F (0.07, 2.69, 0.17); K (-0.01, 2.70, 2.74); F (0.04, 2.66, 5.30); K (-0.01, 2.69, 7.86); F (0.06, 2.67, 10.43); K (0.00, 5.24, 0.14); F (0.03, 5.28, 2.72); K (-0.04, 5.26, 5.30); F (0.03, 5.27, 7.88); K (-0.01, 5.23, 10.47); F (0.18, 7.73, 0.27); K (0.02, 7.87, 2.76); F (0.10, 7.83, 5.30); K (-0.01, 7.86, 7.85); F (0.15, 7.72, 10.33); F (2.49, 0.22, 0.27); K (2.65, 0.09, 2.76); F (2.55, 0.12, 5.30); K (2.65, 0.08, 7.84); F (2.48, 0.21, 10.33); K (2.66, 2.71, 0.14); F (2.62, 2.67, 2.72); K (2.68, 2.68, 5.30); F (2.62, 2.67, 7.89); K (2.65, 2.70, 10.47); F (2.59, 5.26, 0.17); K (2.66, 5.25, 2.75); F (2.60, 5.28, 5.31); K (2.66, 5.24, 7.87); F (2.57, 5.26, 10.44); K (2.60, 7.75, 0.26); F (2.61, 7.83, 2.75); K (2.64, 7.86, 5.31); F (2.58, 7.82, 7.87); K (2.57, 7.75, 10.36)

* * *

CaO clusters by size (errors not measured)

units,neighbours per atom,mean bond (Å),"binding energy per unit, from single units (eV)"
2,2.0,2.04,2.66
3,2.0,2.05,3.27
4,3.0,2.16,4.20
5,2.8,2.15,4.14
6,3.3,2.21,4.60
8,3.5,2.22,4.82